Enthalpies of isomers of C8H8O2 (computed, gas phase, 298.15 K, ±0.5 kcal/mol)

isomer	relative enthalpy (kcal/mol)
Cc1ccccc1C(=O)O	0.0
CC(=O)c1ccccc1O	8.1
CC(=O)c1ccc(O)cc1	14.0
O=Cc1ccccc1CO	24.2
O=Cc1cccc(CO)c1	25.4
c1ccc2c(c1)COCO2	29.6
COc1cccc(C=O)c1	30.7
COc1ccccc1C=O	32.4
C=Cc1ccc(C(C)=O)o1	39.3
O=Cc1cocc1C1CC1	58.6